Calculated geometry (isolated molecules, Å, at the energy minimum)

17
C4H10N2S
C -0.8612 0.1266 -1.0495
C 0.8795 -1.2256 -0.3115
H -2.8268 0.1931 -0.2376
H 0.8425 -2.2978 -0.5092
H 2.2345 0.6184 2.0954
C -2.2400 0.6947 -1.0012
S -2.2028 2.4894 -0.7211
N 1.7016 0.4445 1.2544
C 1.6003 -0.9900 1.0023
H 1.0753 -1.5395 1.7904
H 1.4254 -0.7307 -1.1227
H 0.7767 0.8230 1.4141
H -1.5969 2.4363 0.4701
N -0.4890 -0.7470 -0.2093
H 2.6087 -1.3960 0.9240
H -0.1926 0.5187 -1.8229
H -2.7353 0.5819 -1.9656
SMILES: NCC/N=C/CS

17
C4H10N2S
H -0.9942 -1.1832 -2.0902
H 1.4898 -0.7435 -0.3229
H -0.1097 1.8712 2.0032
C -0.6739 0.0839 0.9845
C -0.5070 -0.9063 -1.1570
N -1.2290 -0.3014 -0.3022
S 1.0410 -3.1077 -0.6601
H 0.2755 -0.4017 1.2234
H 1.4116 -1.2308 -2.0114
C -0.4839 1.5913 1.0189
H 0.1061 1.8988 -0.9037
N 0.5093 1.9842 0.0209
H -1.4574 2.0708 0.8784
H 0.3411 -3.0531 0.4786
H -1.4041 -0.1983 1.7434
C 0.9289 -1.3315 -1.0403
H 0.7559 2.9574 0.1365
SMILES: NCC/N=C\CS

20
C6H10BNO2
H 0.5360 -0.8410 2.8116
O -2.3390 0.8042 -2.0571
H -3.0097 0.9748 -1.3978
O -0.1711 0.0365 -2.4198
H 1.9106 0.9398 -1.0421
C -1.8460 0.3855 0.9825
C -0.0563 -0.4895 1.9849
H -1.7700 0.1229 3.0680
C 0.2174 -0.4607 0.6420
C 1.5004 -0.9044 0.0093
H 2.0200 -1.5722 0.6992
B -1.1644 0.3257 -1.5284
H 2.6881 0.8290 0.5397
H -0.4577 0.2070 -3.3197
H 1.2816 -1.4781 -0.8905
H 3.3276 -0.0876 -0.8289
N -1.3135 0.0300 2.1813
C -0.9321 0.1026 -0.0176
H -2.8354 0.8098 0.9352
C 2.4134 0.2656 -0.3518
SMILES: CCc1c[nH]cc1B(O)O